## Bonds broken and formed, computed (gas phase, 298.15 K, bond dissociation enthalpies in kJ/mol, ±2 kJ/mol)

N#CCC=CN=[N+]=[N-] + Br → [N-]=[N+]=NC=CBr + CC#N; broken C-C in N#CCC=CN=[N+]=[N-] 397.7, Br-H in Br 364.7; formed C-Br in [N-]=[N+]=NC=CBr 336.8, C-H in CC#N 403.1; ΔH 762.4 - 739.9 = 22.5 kJ/mol